## Enthalpies of isomers (calculated, gas phase, 298.15 K, machine-learned potential, ±1.4 kJ/mol)

### C12H21BF2N4O5

isomer,ΔH relative to the lowest isomer listed (kJ/mol)
CN(CCO)C(F)(F)[C@@]1(CO)C[C@H](B(O)O)[C@@H](NO)c2[nH]cnc21,0
CN(CCO)C(F)(F)[C@@]1(CO)C[C@@H](B(O)O)[C@@H](NO)c2[nH]cnc21,28
CN(CCO)C(F)(F)[C@@]1(CO)C[C@@H](B(O)O)[C@H](NO)c2[nH]cnc21,17
CN(CCO)C(F)(F)[C@@]1(CO)C[C@H](B(O)O)[C@H](NO)c2[nH]cnc21,30

### C14H10F3N3O4

isomer,ΔH relative to the lowest isomer listed (kJ/mol)
C#C[C@@]12OC[C@H](/C=C/c3ccno3)[C@@]1(N)O[C@@]2(C#N)OC(F)(F)F,0
C#C[C@@]12OC[C@@H](/C=C\c3ccno3)[C@@]1(N)O[C@@]2(C#N)OC(F)(F)F,8
C#C[C@@]12OC[C@@H](/C=C/c3ccno3)[C@@]1(N)O[C@]2(C#N)OC(F)(F)F,6

### C15H24F3NO2

isomer,ΔH relative to the lowest isomer listed (kJ/mol)
CC[C@@H]1CC[C@@H]2NCC[C@H](C(F)(F)F)C[C@]2(C(=O)OC)C1,0
CC[C@@H]1CC[C@@H]2NCC[C@@H](C(F)(F)F)C[C@@]2(C(=O)OC)C1,23
CC[C@@H]1CC[C@@H]2NCC[C@@H](C(F)(F)F)C[C@]2(C(=O)OC)C1,8
CC[C@@H]1CC[C@H]2NCC[C@@H](C(F)(F)F)C[C@@]2(C(=O)OC)C1,16